Calculated tautomers (gas phase, 298.15 K, machine-learned potential, ±0.018 eV)

tautomer A: tautomer B | ΔH (A to B) (eV) | ΔG (A to B) (eV)
- N=C(S)C(O)NCCl: NC(S)C(=O)NCCl | -0.782 | -0.790
- NC(S)=C(O)NCCl: NC(S)C(=O)NCCl | -0.961 | -0.945
- NC(S)C(O)=NCCl: NC(S)C(=O)NCCl | -0.621 | -0.635
- NC(=S)C(O)NCCl: NC(S)C(=O)NCCl | -0.340 | -0.363
- NC(S)C(O)=NCF: NC(S)C(=O)NCF | -0.595 | -0.597
- NC(=S)C(O)NCF: NC(S)C(=O)NCF | -0.342 | -0.383
- N=C(S)C(O)NCF: NC(S)C(=O)NCF | -0.695 | -0.709
- NC(S)=C(O)NCF: NC(S)C(=O)NCF | -0.853 | -0.864
- NC(S)=C(O)NC[N+](=O)[O-]: NC(S)C(=O)NC[N+](=O)[O-] | -0.694 | -0.706
- NC(S)=C(O)NC=[N+]([O-])O: NC(S)C(=O)NC[N+](=O)[O-] | -1.150 | -1.132
- NC(S)C(=O)NC=[N+]([O-])O: NC(S)C(=O)NC[N+](=O)[O-] | -0.450 | -0.444
- NC(=S)C(O)NC[N+](=O)[O-]: NC(S)C(=O)NC[N+](=O)[O-] | -0.301 | -0.344
- NC(S)=C(O)NCc1cccs1: NC(S)C(=O)NCc1cccs1 | -0.944 | -0.954
- NC(S)C(O)=NCc1cccs1: NC(S)C(=O)NCc1cccs1 | -0.621 | -0.619
- NC(=S)C(O)NCc1cccs1: NC(S)C(=O)NCc1cccs1 | -0.286 | -0.310
- N=C(S)C(O)NCc1cccs1: NC(S)C(=O)NCc1cccs1 | -0.724 | -0.729